**Conformers of NC(=O)/C=C/c1nnc[nH]1 (calculated, isolated molecules, atoms numbered as in the SMILES, hydrogens last, from a machine-learned potential, ±0.4 kJ/mol)**

conformer	shape	energy above the lowest (kJ/mol)
1	H11-N1-C2-O3 -179°; N1-C2-C4-C5 180°; C4-C5-C6-N7 0°	0.0
2	H11-N1-C2-O3 -172°; N1-C2-C4-C5 -179°; C4-C5-C6-N7 -180°	6.7
3	H11-N1-C2-O3 8°; N1-C2-C4-C5 -16°; C4-C5-C6-N7 -177°	6.9
4	H11-N1-C2-O3 10°; N1-C2-C4-C5 -29°; C4-C5-C6-N7 -12°	14.9